Conformers (computed, gas phase, atoms numbered as in the SMILES, hydrogens last, machine-learned potential, ±0.4 kJ/mol):

COC(=O)/C(CCC#N)=N/O

{"conformer": "1", "shape": "C1-O2-C3-O4 1°; O2-C3-C5-C6 -170°; C3-C5-C6-C7 -89°; C5-C6-C7-C8 -178°; C5-N10-O11-H19 179°", "energy_above_the_lowest_kj_per_mol": 0.00}
{"conformer": "2", "shape": "C1-O2-C3-O4 1°; O2-C3-C5-C6 -178°; C3-C5-C6-C7 -73°; C5-C6-C7-C8 -60°; C5-N10-O11-H19 -177°", "energy_above_the_lowest_kj_per_mol": 0.99}
{"conformer": "3", "shape": "C1-O2-C3-O4 1°; O2-C3-C5-C6 167°; C3-C5-C6-C7 -105°; C5-C6-C7-C8 57°; C5-N10-O11-H19 179°", "energy_above_the_lowest_kj_per_mol": 1.38}

COC(=O)/C(CCF)=N\O

{"conformer": "1", "shape": "C1-O2-C3-O4 1°; O2-C3-C5-C6 112°; C3-C5-C6-C7 -68°; C5-C6-C7-F8 64°; C5-N9-O10-H18 -178°", "energy_above_the_lowest_kj_per_mol": 0.00}
{"conformer": "2", "shape": "C1-O2-C3-O4 3°; O2-C3-C5-C6 -107°; C3-C5-C6-C7 -71°; C5-C6-C7-F8 178°; C5-N9-O10-H18 180°", "energy_above_the_lowest_kj_per_mol": 1.28}
{"conformer": "3", "shape": "C1-O2-C3-O4 -3°; O2-C3-C5-C6 103°; C3-C5-C6-C7 178°; C5-C6-C7-F8 179°; C5-N9-O10-H18 -178°", "energy_above_the_lowest_kj_per_mol": 1.50}
{"conformer": "4", "shape": "C1-O2-C3-O4 -4°; O2-C3-C5-C6 106°; C3-C5-C6-C7 -69°; C5-C6-C7-F8 176°; C5-N9-O10-H18 -178°", "energy_above_the_lowest_kj_per_mol": 2.51}
{"conformer": "5", "shape": "C1-O2-C3-O4 3°; O2-C3-C5-C6 -108°; C3-C5-C6-C7 -68°; C5-C6-C7-F8 -66°; C5-N9-O10-H18 178°", "energy_above_the_lowest_kj_per_mol": 3.57}

COC(=O)/C(COC(C)=O)=N/O

{"conformer": "1", "shape": "C1-O2-C3-O4 -1°; O2-C3-C5-C6 -155°; C3-C5-C6-O7 116°; C5-C6-O7-C8 -63°; C6-O7-C8-C9 -177°", "energy_above_the_lowest_kj_per_mol": 0.00}
{"conformer": "2", "shape": "C1-O2-C3-O4 1°; O2-C3-C5-C6 -168°; C3-C5-C6-O7 74°; C5-C6-O7-C8 -172°; C6-O7-C8-C9 178°", "energy_above_the_lowest_kj_per_mol": 2.06}
{"conformer": "3", "shape": "C1-O2-C3-O4 0°; O2-C3-C5-C6 -147°; C3-C5-C6-O7 2°; C5-C6-O7-C8 65°; C6-O7-C8-C9 -178°", "energy_above_the_lowest_kj_per_mol": 2.74}
{"conformer": "4", "shape": "C1-O2-C3-O4 -2°; O2-C3-C5-C6 156°; C3-C5-C6-O7 -55°; C5-C6-O7-C8 -74°; C6-O7-C8-C9 -179°", "energy_above_the_lowest_kj_per_mol": 5.08}

COC(=O)/C(COC(C)=O)=N\O

{"conformer": "1", "shape": "C1-O2-C3-O4 -4°; O2-C3-C5-C6 -92°; C3-C5-C6-O7 -57°; C5-C6-O7-C8 85°; C6-O7-C8-C9 -175°", "energy_above_the_lowest_kj_per_mol": 0.00}
{"conformer": "2", "shape": "C1-O2-C3-O4 -3°; O2-C3-C5-C6 -96°; C3-C5-C6-O7 75°; C5-C6-O7-C8 -83°; C6-O7-C8-C9 179°", "energy_above_the_lowest_kj_per_mol": 1.87}
{"conformer": "3", "shape": "C1-O2-C3-O4 2°; O2-C3-C5-C6 -123°; C3-C5-C6-O7 59°; C5-C6-O7-C8 -175°; C6-O7-C8-C9 179°", "energy_above_the_lowest_kj_per_mol": 3.62}
{"conformer": "4", "shape": "C1-O2-C3-O4 0°; O2-C3-C5-C6 50°; C3-C5-C6-O7 54°; C5-C6-O7-C8 -174°; C6-O7-C8-C9 180°", "energy_above_the_lowest_kj_per_mol": 6.28}

COC(=O)/C(CP(C)C)=N/O

{"conformer": "1", "shape": "C1-O2-C3-O4 -2°; O2-C3-C5-C6 163°; C3-C5-C6-P7 -88°; C5-C6-P7-C8 51°; C5-N10-O11-H23 178°", "energy_above_the_lowest_kj_per_mol": 0.00}
{"conformer": "2", "shape": "C1-O2-C3-O4 1°; O2-C3-C5-C6 -163°; C3-C5-C6-P7 81°; C5-C6-P7-C8 -179°; C5-N10-O11-H23 -178°", "energy_above_the_lowest_kj_per_mol": 4.46}
{"conformer": "3", "shape": "C1-O2-C3-O4 1°; O2-C3-C5-C6 -160°; C3-C5-C6-P7 81°; C5-C6-P7-C8 78°; C5-N10-O11-H23 -178°", "energy_above_the_lowest_kj_per_mol": 4.49}
{"conformer": "4", "shape": "C1-O2-C3-O4 1°; O2-C3-C5-C6 -171°; C3-C5-C6-P7 98°; C5-C6-P7-C8 -167°; C5-N10-O11-H23 -180°", "energy_above_the_lowest_kj_per_mol": 4.97}
{"conformer": "5", "shape": "C1-O2-C3-O4 -1°; O2-C3-C5-C6 -26°; C3-C5-C6-P7 -84°; C5-C6-P7-C8 52°; C5-N10-O11-H23 178°", "energy_above_the_lowest_kj_per_mol": 6.39}

COC(=O)/C(CP(C)C)=N\O

{"conformer": "1", "shape": "C1-O2-C3-O4 1°; O2-C3-C5-C6 -108°; C3-C5-C6-P7 64°; C5-C6-P7-C8 69°; C5-N10-O11-H23 177°", "energy_above_the_lowest_kj_per_mol": 0.00}
{"conformer": "2", "shape": "C1-O2-C3-O4 0°; O2-C3-C5-C6 112°; C3-C5-C6-P7 -65°; C5-C6-P7-C8 -74°; C5-N10-O11-H23 -177°", "energy_above_the_lowest_kj_per_mol": 0.03}
{"conformer": "3", "shape": "C1-O2-C3-O4 0°; O2-C3-C5-C6 -77°; C3-C5-C6-P7 -53°; C5-C6-P7-C8 -64°; C5-N10-O11-H23 180°", "energy_above_the_lowest_kj_per_mol": 3.00}
{"conformer": "4", "shape": "C1-O2-C3-O4 1°; O2-C3-C5-C6 -69°; C3-C5-C6-P7 -70°; C5-C6-P7-C8 -34°; C5-N10-O11-H23 -178°", "energy_above_the_lowest_kj_per_mol": 3.19}
{"conformer": "5", "shape": "C1-O2-C3-O4 3°; O2-C3-C5-C6 -117°; C3-C5-C6-P7 77°; C5-C6-P7-C8 -74°; C5-N10-O11-H23 178°", "energy_above_the_lowest_kj_per_mol": 4.20}